**Molecules in contact, calculated (isolated molecules, best geometry found, against the relaxed molecules far apart, machine-learned potential, ±0.4 kJ/mol)**

pair	energy gained on contact (kJ/mol)
methane (C) with 2-hydroxypyridine (Oc1ccccn1)	6